Electron affinities of radicals (computed, gas phase, 298.15 K, machine-learned potential, ±2 kJ/mol)

radical: anion | electron affinity (kJ/mol)
CS[C]1CC(OC(C)=O)CCC1=O: CS[C-]1CC(OC(C)=O)CCC1=O | 186
CSC1CC(OC(C)=O)C[CH]C1=O: CSC1CC(OC(C)=O)C[CH-]C1=O | 195
[CH2]C(=O)OC1CCC(=O)C(SC)C1: [CH2-]C(=O)OC1CCC(=O)C(SC)C1 | 203